Heats of reaction (computed, gas phase, 298.15 K, ±0.03 eV):

reaction: type; heat of reaction (eV); Gibbs energy of reaction (eV)
- CC(C)CC=CC(=O)CO + [H][H] ⇌ CC(C)CC=CC(O)CO: hydrogenation of the C=O bond; -0.514; -0.139
- CC(C)CC=CC(=O)CO + Cl ⇌ CC(C)CCC(Cl)C(=O)CO: addition of hydrogen chloride to the C=C bond; -0.418; 0.061
- CC(C)CC=CC(=O)CO + [H][H] ⇌ CC(C)CCCC(=O)CO: hydrogenation of the C=C bond; -1.092; -0.693
- CC(C)CC=CC(=O)CO + CN ⇌ CN=C(C=CCC(C)C)CO + O: imine formation with methylamine; -0.035; 0.022
- CC(C)CC=CC(=O)CO + Br ⇌ CC(C)CC(Br)CC(=O)CO: addition of hydrogen bromide to the C=C bond; -0.668; -0.175
- CC(C)CC=CC(=O)CO + BrBr ⇌ CC(C)CC(Br)C(Br)C(=O)CO: addition of bromine to the C=C bond; -0.952; -0.417
- CC(C)CC=CC(=O)CO + O ⇌ CC(C)CCC(O)C(=O)CO: addition of water to the C=C bond; -0.329; 0.179
- CC(C)CC=CC(=O)CO + O ⇌ CC(C)CC=CC(O)(O)CO: hydration of the carbonyl group; -0.074; 0.432
- CC(C)CC=CC(=O)CS + [H][H] ⇌ CC(C)CC=CC(O)CS: hydrogenation of the C=O bond; -0.615; -0.229
- CC(C)CC=CC(=O)CS + Br ⇌ CC(C)CCC(Br)C(=O)CS: addition of hydrogen bromide to the C=C bond; -0.594; -0.115
- CC(C)CC=CC(=O)CS + ClCl ⇌ CC(C)C(Cl)C=CC(=O)CS + Cl: chlorination of a saturated carbon; -1.274; -1.243
- CC(C)CC=CC(=O)CS + Cl ⇌ CC(C)CC(Cl)CC(=O)CS: addition of hydrogen chloride to the C=C bond; -0.555; -0.060
- CC(C)CC=CC(=O)CS + O ⇌ CC(C)CCC(O)C(=O)CS: addition of water to the C=C bond; -0.361; 0.148
- CC(C)CC=CC(=O)CS + BrBr ⇌ CC(C)CC(Br)C(Br)C(=O)CS: addition of bromine to the C=C bond; -1.074; -0.545
- CC(C)CC=CC(=O)CS + NO ⇌ CC(C)CC=CC(CS)=NO + O: oxime formation; -0.536; -0.454
- CC(C)CC=CC(=O)CS + CO ⇌ COC(O)(C=CCC(C)C)CS: addition of methanol to the carbonyl group; -0.395; 0.194
- CC(C)CC=CC(=O)CS(C)(=O)=O + [H][H] ⇌ CC(C)CC=CC(O)CS(C)(=O)=O: hydrogenation of the C=O bond; -0.578; -0.202
- CC(C)CC=CC(=O)CS(C)(=O)=O + Cl ⇌ CC(C)CCC(Cl)C(=O)CS(C)(=O)=O: addition of hydrogen chloride to the C=C bond; -0.447; 0.038
- CC(C)CC=CC(=O)CS(C)(=O)=O + BrBr ⇌ CC(C)CC(Br)C(Br)C(=O)CS(C)(=O)=O: addition of bromine to the C=C bond; -0.910; -0.387
- CC(C)CC=CC(=O)CS(C)(=O)=O + O ⇌ CC(C)CC(O)CC(=O)CS(C)(=O)=O: addition of water to the C=C bond; -0.421; 0.103
- CC(C)CC=CC(=O)CS(C)(=O)=O + Br ⇌ CC(C)CC(Br)CC(=O)CS(C)(=O)=O: addition of hydrogen bromide to the C=C bond; -0.553; -0.055
- CC(C)CC=CC(=O)CS(C)(=O)=O + CN ⇌ CN=C(C=CCC(C)C)CS(C)(=O)=O + O: imine formation with methylamine; -0.064; -0.020
- CC(C)CC=CC(=O)CS(C)(=O)=O + ClCl ⇌ CC(C)(Cl)CC=CC(=O)CS(C)(=O)=O + Cl: chlorination of a saturated carbon; -1.435; -1.379
- CC(C)CC=CC(=O)CS(C)(=O)=O + CO ⇌ COC(O)(C=CCC(C)C)CS(C)(=O)=O: addition of methanol to the carbonyl group; -0.410; 0.166
- CC=CC(=O)CC(C)(C)C + C=CC=C ⇌ CC1CC=CCC1C(=O)CC(C)(C)C: Diels-Alder reaction with 1,3-butadiene; -1.636; -0.964
- CC=CC(=O)CC(C)(C)C + ClCl ⇌ CC=CC(=O)C(Cl)C(C)(C)C + Cl: chlorination of a saturated carbon; -1.235; -1.197
- CC=CC(=O)CC(C)(C)C + C ⇌ CC(C)(C)C + CC=CC(C)=O: exchange of groups with methane; 0.040; -0.004
- CC=CC(=O)CC(C)(C)C + ClCl ⇌ CC=CC(=O)CC(C)(C)CCl + Cl: chlorination of a saturated carbon; -1.297; -1.264
- CC=CC(=O)CC(C)(C)C + O ⇌ CCC(O)C(=O)CC(C)(C)C: addition of water to the C=C bond; -0.426; 0.094
- CC=CC(=O)CC(C)(C)C + NO ⇌ CC=CC(CC(C)(C)C)=NO + O: oxime formation; -0.461; -0.380
- CC=CC(=O)CC(C)(C)C + [H][H] ⇌ CC=CC(O)CC(C)(C)C: hydrogenation of the C=O bond; -0.488; -0.108
- CC=CC(=O)CC(C)(C)C + Br ⇌ CC(Br)CC(=O)CC(C)(C)C: addition of hydrogen bromide to the C=C bond; -0.694; -0.196
- CC=CC(=O)CC(C)=O + ClCl ⇌ CC(=O)CC(=O)C=CCCl + Cl: chlorination of a saturated carbon; -1.122; -1.101
- CC=CC(=O)CC(C)=O + C ⇌ CC(C)=O + CC=CC(C)=O: exchange of groups with methane; 0.078; -0.042
- CC=CC(=O)CC(C)=O + [H][H] ⇌ CCCC(=O)CC(C)=O: hydrogenation of the C=C bond; -1.142; -0.770
- CC=CC(=O)CC(C)=O + CO ⇌ CC=CC(O)(CC(C)=O)OC: addition of methanol to the carbonyl group; -0.408; 0.162
- CC=CC(=O)CC(C)=O + O ⇌ CCC(O)C(=O)CC(C)=O: addition of water to the C=C bond; -0.368; 0.151
- CC=CC(=O)CC(C)=O + Cl ⇌ CCC(Cl)C(=O)CC(C)=O: addition of hydrogen chloride to the C=C bond; -0.450; 0.022
- CC=CC(=O)CC(C)=O + [H][H] ⇌ CC=CC(=O)CC(C)O: hydrogenation of the C=O bond; -0.717; -0.314
- CC=CC(=O)CC(C)=O + ClCl ⇌ CC=CC(=O)CC(=O)CCl + Cl: chlorination of a saturated carbon; -1.080; -1.050
- CC=CC(=O)CC(F)(F)F + [H][H] ⇌ CC=CC(O)CC(F)(F)F: hydrogenation of the C=O bond; -0.643; -0.256
- CC=CC(=O)CC(F)(F)F + Cl ⇌ CCC(Cl)C(=O)CC(F)(F)F: addition of hydrogen chloride to the C=C bond; -0.463; 0.025
- CC=CC(=O)CC(F)(F)F + Br ⇌ CCC(Br)C(=O)CC(F)(F)F: addition of hydrogen bromide to the C=C bond; -0.581; -0.090
- CC=CC(=O)CC(F)(F)F + NO ⇌ CC=CC(CC(F)(F)F)=NO + O: oxime formation; -0.557; -0.464
- CC=CC(=O)CC(F)(F)F + CO ⇌ CC=CC(O)(CC(F)(F)F)OC: addition of methanol to the carbonyl group; -0.336; 0.245
- CC=CC(=O)CC(F)(F)F + O ⇌ CCC(O)C(=O)CC(F)(F)F: addition of water to the C=C bond; -0.380; 0.142
- CC=CC(=O)CC(F)(F)F + O ⇌ CC(O)CC(=O)CC(F)(F)F: addition of water to the C=C bond; -0.470; 0.051
- CC=CC(=O)CC(F)(F)F + Cl ⇌ CC(Cl)CC(=O)CC(F)(F)F: addition of hydrogen chloride to the C=C bond; -0.579; -0.092
- CC=CC(=O)CC(N)=O + [H][H] ⇌ CC=CC(O)CC(N)=O: hydrogenation of the C=O bond; -0.581; -0.205
- CC=CC(=O)CC(N)=O + Cl ⇌ CCC(Cl)C(=O)CC(N)=O: addition of hydrogen chloride to the C=C bond; -0.462; 0.011
- CC=CC(=O)CC(N)=O + O ⇌ CC=CC(=O)CC(=O)O + N: hydrolysis of the C(=O)-N bond; 0.131; 0.137
- CC=CC(=O)CC(N)=O + CO ⇌ CC=CC(O)(CC(N)=O)OC: addition of methanol to the carbonyl group; -0.401; 0.169
- CC=CC(=O)CC(N)=O + O ⇌ CCC(O)C(=O)CC(N)=O: addition of water to the C=C bond; -0.373; 0.142
- CC=CC(=O)CC(N)=O + O ⇌ CC(O)CC(=O)CC(N)=O: addition of water to the C=C bond; -0.452; 0.090
- CC=CC(=O)CC(N)=O + CN ⇌ CC=CC(CC(N)=O)=NC + O: imine formation with methylamine; -0.061; -0.009
- CC=CC(=O)CC(N)=O + Br ⇌ CCC(Br)C(=O)CC(N)=O: addition of hydrogen bromide to the C=C bond; -0.567; -0.090
- CC=CC(=O)CC1CC1 + [H][H] ⇌ CC=CC(=O)CC(C)C: opening of the three-membered ring with hydrogen; -1.665; -1.309
- CC=CC(=O)CC1CC1 + ClCl ⇌ O=C(C=CCCl)CC1CC1 + Cl: chlorination of a saturated carbon; -1.151; -1.127
- CC=CC(=O)CC1CC1 + [H][H] ⇌ CC=CC(=O)CCCC: opening of the three-membered ring with hydrogen; -1.595; -1.269
- CC=CC(=O)CC1CC1 + O ⇌ CC=CC(O)(O)CC1CC1: hydration of the carbonyl group; -0.132; 0.383
- CC=CC(=O)CC1CC1 + CN ⇌ CC=CC(CC1CC1)=NC + O: imine formation with methylamine; 0.000; 0.079
- CC=CC(=O)CC1CC1 + ClCl ⇌ CC=CC(=O)CC1(Cl)CC1 + Cl: chlorination of a saturated carbon; -1.269; -1.221
- CC=CC(=O)CC1CC1 + [H][H] ⇌ CC=CC(O)CC1CC1: hydrogenation of the C=O bond; -0.558; -0.182
- CC=CC(=O)CC1CC1 + Br ⇌ CCC(Br)C(=O)CC1CC1: addition of hydrogen bromide to the C=C bond; -0.606; -0.121
- CC=CC(=O)CC=O + [H][H] ⇌ CCCC(=O)CC=O: hydrogenation of the C=C bond; -1.132; -0.766
- CC=CC(=O)CC=O + [H][H] ⇌ CC=CC(=O)CCO: hydrogenation of the C=O bond; -0.888; -0.481
- CC=CC(=O)CC=O + BrBr ⇌ CC(Br)C(Br)C(=O)CC=O: addition of bromine to the C=C bond; -1.037; -0.537
- CC=CC(=O)CC=O + O ⇌ CCC(O)C(=O)CC=O: addition of water to the C=C bond; -0.380; 0.131
- CC=CC(=O)CC=O + CO ⇌ CC=CC(O)(CC=O)OC: addition of methanol to the carbonyl group; -0.385; 0.182
- CC=CC(=O)CC=O + ClCl ⇌ O=CCC(=O)C=CCCl + Cl: chlorination of a saturated carbon; -1.113; -1.094
- CC=CC(=O)CC=O + Br ⇌ CC(Br)CC(=O)CC=O: addition of hydrogen bromide to the C=C bond; -0.653; -0.172
- CC=CC(=O)CC=O + Cl ⇌ CC(Cl)CC(=O)CC=O: addition of hydrogen chloride to the C=C bond; -0.570; -0.094
- CC=CC(=O)CCN + NO ⇌ CC=CC(CCN)=NO + O: oxime formation; -0.455; -0.388
- CC=CC(=O)CCN + BrBr ⇌ CC(Br)C(Br)C(=O)CCN: addition of bromine to the C=C bond; -1.035; -0.513
- CC=CC(=O)CCN + Br ⇌ CCC(Br)C(=O)CCN: addition of hydrogen bromide to the C=C bond; -0.554; -0.082
- CC=CC(=O)CCN + C=CC=C ⇌ CC1CC=CCC1C(=O)CCN: Diels-Alder reaction with 1,3-butadiene; -1.617; -0.966
- CC=CC(=O)CCN + ClCl ⇌ CC=CC(=O)C(Cl)CN + Cl: chlorination of a saturated carbon; -1.232; -1.209
- CC=CC(=O)CCN + C ⇌ CC=CC(C)=O + CCN: exchange of groups with methane; 0.168; 0.058
- CC=CC(=O)CCN + ClCl ⇌ NCCC(=O)C=CCCl + Cl: chlorination of a saturated carbon; -1.135; -1.116
- CC=CC(=O)CCN + Br ⇌ CC(Br)CC(=O)CCN: addition of hydrogen bromide to the C=C bond; -0.679; -0.207
- CC=CC(=O)CCc1ccccc1 + C ⇌ CC=CC + O=CCCc1ccccc1: exchange of groups with methane; 0.476; 0.360
- CC=CC(=O)CCc1ccccc1 + O[N+](=O)[O-] ⇌ CC=CC(=O)CCc1ccccc1[N+](=O)[O-] + O: nitration of the aromatic ring with nitric acid; -1.217; -1.160
- CC=CC(=O)CCc1ccccc1 + ClCl ⇌ CC=CC(=O)CC(Cl)c1ccccc1 + Cl: chlorination of a saturated carbon; -1.275; -1.243
- CC=CC(=O)CCc1ccccc1 + O ⇌ CCC(O)C(=O)CCc1ccccc1: addition of water to the C=C bond; -0.450; 0.060
- CC=CC(=O)CCc1ccccc1 + CO ⇌ CC=CC(O)(CCc1ccccc1)OC: addition of methanol to the carbonyl group; -0.251; 0.293
- CC=CC(=O)CCc1ccccc1 + ClCl ⇌ O=C(C=CCCl)CCc1ccccc1 + Cl: chlorination of a saturated carbon; -1.153; -1.124
- CC=CC(=O)CCc1ccccc1 + Cl ⇌ CC(Cl)CC(=O)CCc1ccccc1: addition of hydrogen chloride to the C=C bond; -0.638; -0.152
- CC=CC(=O)CCc1ccccc1 + ClCl ⇌ CC=CC(=O)CCc1ccc(Cl)cc1 + Cl: chlorination of the aromatic ring; -1.282; -1.252
- CC=CC(=O)CF + [H][H] ⇌ CC=CC(O)CF: hydrogenation of the C=O bond; -0.657; -0.259
- CC=CC(=O)CF + Cl ⇌ CCC(Cl)C(=O)CF: addition of hydrogen chloride to the C=C bond; -0.436; 0.051
- CC=CC(=O)CF + O ⇌ CC(O)CC(=O)CF: addition of water to the C=C bond; -0.416; 0.107
- CC=CC(=O)CF + C#N ⇌ CC=CC(O)(C#N)CF: addition of hydrogen cyanide to the carbonyl group; -0.397; 0.111
- CC=CC(=O)CF + O ⇌ CC=CC(O)(O)CF: hydration of the carbonyl group; -0.223; 0.308
- CC=CC(=O)CF + O ⇌ CCC(O)C(=O)CF: addition of water to the C=C bond; -0.376; 0.142
- CC=CC(=O)CF + BrBr ⇌ CC(Br)C(Br)C(=O)CF: addition of bromine to the C=C bond; -1.059; -0.536
- CC=CC(=O)CF + CO ⇌ CC=CC(O)(CF)OC: addition of methanol to the carbonyl group; -0.316; 0.266